# Computed bond lengths and angles of C1CC[C@H]2NCNCC[C@H]2C1 (gas phase, atoms numbered as in the SMILES, hydrogens last)

{"bond": "C1-C2", "length_angstrom": 1.524}
{"bond": "C2-C3", "length_angstrom": 1.523}
{"bond": "C3-C4", "length_angstrom": 1.530}
{"bond": "C4-N5", "length_angstrom": 1.462}
{"bond": "N5-C6", "length_angstrom": 1.454}
{"bond": "C6-N7", "length_angstrom": 1.452}
{"bond": "N7-C8", "length_angstrom": 1.458}
{"bond": "C8-C9", "length_angstrom": 1.531}
{"bond": "C9-C10", "length_angstrom": 1.539}
{"bond": "C10-C11", "length_angstrom": 1.530}
{"bond": "C11-C1", "length_angstrom": 1.523}
{"bond": "C10-C4", "length_angstrom": 1.538}

{"angle": "C2-C1-C11", "value_degrees": 110.2}
{"angle": "C1-C2-C3", "value_degrees": 110.2}
{"angle": "C2-C3-C4", "value_degrees": 112.4}
{"angle": "C3-C4-N5", "value_degrees": 110.8}
{"angle": "C3-C4-C10", "value_degrees": 110.4}
{"angle": "N5-C4-C10", "value_degrees": 114.8}
{"angle": "C4-N5-C6", "value_degrees": 114.5}
{"angle": "N5-C6-N7", "value_degrees": 119.8}
{"angle": "C6-N7-C8", "value_degrees": 116.0}
{"angle": "N7-C8-C9", "value_degrees": 115.3}
{"angle": "C8-C9-C10", "value_degrees": 117.7}
{"angle": "C9-C10-C11", "value_degrees": 109.5}
{"angle": "C9-C10-C4", "value_degrees": 114.3}
{"angle": "C11-C10-C4", "value_degrees": 111.3}